# Calculated conformers (isolated molecules, atoms numbered as in the SMILES, hydrogens last, from a machine-learned potential, ±0.004 eV)

## COC(=O)[C@H](O[C@@H]1CCCC[C@@H](C)C1)Sc1ccccc1

conformer: shape | energy above the lowest (eV)
1: C1-O2-C3-O4 4°; O2-C3-C5-O6 -152°; C3-C5-O6-C7 94°; C5-O6-C7-C8 -68°; C3-C5-S15-C16 70° | 0.000
2: C1-O2-C3-O4 4°; O2-C3-C5-O6 -157°; C3-C5-O6-C7 109°; C5-O6-C7-C8 -73°; C3-C5-S15-C16 52° | 0.039
3: C1-O2-C3-O4 0°; O2-C3-C5-O6 61°; C3-C5-O6-C7 75°; C5-O6-C7-C8 -112°; C3-C5-S15-C16 -167° | 0.059
4: C1-O2-C3-O4 -1°; O2-C3-C5-O6 -47°; C3-C5-O6-C7 -56°; C5-O6-C7-C8 -105°; C3-C5-S15-C16 179° | 0.070

## O=COCCC(=O)O

1: O1-C2-O3-C4 1°; C2-O3-C4-C5 -79°; O3-C4-C5-C6 -175°; C4-C5-C6-O7 1°; C5-C6-O8-H14 180° | 0.000
2: O1-C2-O3-C4 2°; C2-O3-C4-C5 177°; O3-C4-C5-C6 -70°; C4-C5-C6-O7 -21°; C5-C6-O8-H14 178° | 0.001
3: O1-C2-O3-C4 -1°; C2-O3-C4-C5 81°; O3-C4-C5-C6 69°; C4-C5-C6-O7 22°; C5-C6-O8-H14 -178° | 0.005
4: O1-C2-O3-C4 0°; C2-O3-C4-C5 179°; O3-C4-C5-C6 180°; C4-C5-C6-O7 0°; C5-C6-O8-H14 180° | 0.018
5: O1-C2-O3-C4 -1°; C2-O3-C4-C5 -94°; O3-C4-C5-C6 68°; C4-C5-C6-O7 -99°; C5-C6-O8-H14 -174° | 0.050

## CC(=O)O[C@H]1CCC[C@H](O)C1

1: C1-C2-O4-C5 -180°; C2-O4-C5-C6 159°; C8-C9-O10-H23 -173°; O4 on C5 equatorial; O10 on C9 axial | 0.000
2: C1-C2-O4-C5 180°; C2-O4-C5-C6 83°; C8-C9-O10-H23 60°; O4 on C5 axial; O10 on C9 equatorial | 0.015
3: C1-C2-O4-C5 -179°; C2-O4-C5-C6 157°; C8-C9-O10-H23 -180°; O4 on C5 axial; O10 on C9 equatorial | 0.020
4: C1-C2-O4-C5 -179°; C2-O4-C5-C6 82°; C8-C9-O10-H23 176°; O4 on C5 axial; O10 on C9 equatorial | 0.021
5: C1-C2-O4-C5 179°; C2-O4-C5-C6 157°; C8-C9-O10-H23 60°; O4 on C5 equatorial; O10 on C9 axial | 0.042

## CC(=O)O[C@H]1CCC[C@@H](O)C1

1: C1-C2-O4-C5 179°; C2-O4-C5-C6 157°; C8-C9-O10-H23 -180°; O4 on C5 equatorial; O10 on C9 equatorial | 0.000
2: C1-C2-O4-C5 -179°; C2-O4-C5-C6 82°; C8-C9-O10-H23 -57°; O4 on C5 equatorial; O10 on C9 equatorial | 0.005
3: C1-C2-O4-C5 179°; C2-O4-C5-C6 155°; C8-C9-O10-H23 -59°; O4 on C5 equatorial; O10 on C9 equatorial | 0.013
4: C1-C2-O4-C5 -180°; C2-O4-C5-C6 -65°; C8-C9-O10-H23 65°; O4 on C5 equatorial; O10 on C9 equatorial | 0.120
5: C1-C2-O4-C5 -179°; C2-O4-C5-C6 -64°; C8-C9-O10-H23 -56°; O4 on C5 equatorial; O10 on C9 equatorial | 0.131